Geometry and vibrations of NC[C@H](Cc1ccc(N)cc1)C1CC1, C12H18N2 (computed, isolated molecules, Å, at the energy minimum)

32
C12H18N2
N -1.4332 2.3958 0.3453
C -1.2397 1.0964 0.9934
C -1.3592 -0.0449 -0.0126
C -0.2796 0.0195 -1.1018
C 1.1172 -0.1056 -0.5610
C 1.9138 1.0153 -0.3321
C 3.1911 0.8988 0.2035
C 3.7122 -0.3540 0.5262
N 4.9766 -0.4730 1.1180
C 2.9222 -1.4826 0.3034
C 1.6476 -1.3529 -0.2315
C -2.7312 -0.0889 -0.6406
C -3.3064 -1.4147 -1.0428
C -3.8791 -0.6694 0.1349
H -1.1795 3.1401 0.9802
H -2.4114 2.5312 0.1252
H -1.9505 0.9150 1.8077
H -0.2389 1.0859 1.4256
H -1.2232 -0.9775 0.5483
H -0.4711 -0.7845 -1.8161
H -0.3858 0.9647 -1.6351
H 1.5239 1.9957 -0.5752
H 3.7891 1.7852 0.3749
H 5.6047 0.2785 0.8853
H 5.4152 -1.3649 0.9594
H 3.3106 -2.4632 0.5484
H 1.0551 -2.2435 -0.4037
H -2.9628 0.7411 -1.2973
H -2.7101 -2.2917 -0.8340
H -3.8987 -1.4711 -1.9432
H -3.6614 -1.0545 1.1209
H -4.8573 -0.2265 0.0266

Frequencies (harmonic, cm-1): 33, 39, 60, 75, 120, 156, 188, 221, 241, 256, 297, 322, 331, 365, 404, 417, 464, 508, 546, 600, 652, 655, 729, 764, 791, 814, 830, 832, 837, 852, 861, 901, 921, 948, 953, 970, 974, 1008, 1035, 1046, 1068, 1074, 1098, 1111, 1142, 1147, 1164, 1197, 1203, 1204, 1222, 1233, 1240, 1288, 1300, 1320, 1342, 1353, 1357, 1381, 1424, 1434, 1470, 1473, 1490, 1511, 1517, 1558, 1633, 1657, 1659, 1674, 2988, 3006, 3038, 3082, 3095, 3137, 3141, 3148, 3158, 3164, 3177, 3182, 3223, 3236, 3506, 3562, 3590, 3662
Zero-point energy: 177.3 kcal/mol
Entropy at 298.15 K (vibrations below 60 cm^-1 counted as 60): 494.6 J/(mol K)
Rotational constants (GHz): 1.540, 0.328, 0.293